## Deprotonation enthalpy by substituent, computed (isolated molecules, 298.15 K, machine-learned potential, ±0.02 eV)

substituent: molecule; product; deprotonation enthalpy (eV)
nitro: O=C1CC([N+](=O)[O-])CN1CO; O=C1C[C-]([N+](=O)[O-])CN1CO; 14.824
formyl: O=CC1CC(=O)N(CO)C1; O=C[C-]1CC(=O)N(CO)C1; 15.237
acetyl: CC(=O)C1CC(=O)N(CO)C1; CC(=O)[C-]1CC(=O)N(CO)C1; 15.334
carboxy: O=C(O)C1CC(=O)N(CO)C1; O=C(O)[C-]1CC(=O)N(CO)C1; 15.385
methylsulfonyl: CS(=O)(=O)C1CC(=O)N(CO)C1; CS(=O)(=O)[C-]1CC(=O)N(CO)C1; 15.428
methoxycarbonyl: COC(=O)C1CC(=O)N(CO)C1; COC(=O)[C-]1CC(=O)N(CO)C1; 15.524
cyano: N#CC1CC(=O)N(CO)C1; N#C[C-]1CC(=O)N(CO)C1; 15.644
carbamoyl: NC(=O)C1CC(=O)N(CO)C1; NC(=O)[C-]1CC(=O)N(CO)C1; 15.655